Reaction enthalpies from bond strengths, computed (isolated molecules, 298.15 K, bond dissociation enthalpies in kcal/mol, ±0.5 kcal/mol):

CP(C)(=O)CC(=O)CCO + [H][H] → CCO + CP(C)(=O)CC=O
Broken: C-C in CP(C)(=O)CC(=O)CCO 90.8, H-H in [H][H] 104.1
Formed: C-H in CCO 101.9, C-H in CP(C)(=O)CC=O 89.5
ΔH = 194.9 - 191.4 = 3.5 kcal/mol

Cc1ccc(CN=CC2CC2)cc1 + F → Cc1ccc(F)cc1 + CN=CC1CC1
Broken: C-C in Cc1ccc(CN=CC2CC2)cc1 89.9, F-H in F 136.3
Formed: C-F in Cc1ccc(F)cc1 126.6, C-H in CN=CC1CC1 88.1
ΔH = 226.2 - 214.7 = 11.5 kcal/mol

NC(=O)c1c[nH]c(C2CC2)n1 + Cl → NC(=O)c1c[nH]c(Cl)n1 + C1CC1
Broken: C-C in NC(=O)c1c[nH]c(C2CC2)n1 120.2, Cl-H in Cl 103.0
Formed: C-Cl in NC(=O)c1c[nH]c(Cl)n1 99.0, C-H in C1CC1 108.7
ΔH = 223.2 - 207.7 = 15.5 kcal/mol